## Deprotonation enthalpies of CC(=O)C=CCl (calculated, gas phase, 298.15 K, ±1.8 kJ/mol)

| ion formed | atom | deprotonation enthalpy (kJ/mol) |
| --- | --- | --- |
| [CH2-]C(=O)C=CCl | C | 1493 |